# Rocket cut from copper, Cu44, calculated

Root-mean-square spreads of the atoms along three axes (Å): as cut 5.2 × 2.3 × 1.9, relaxed 3.6 × 1.8 × 1.6

Energy released: 16.9 eV, error not measured

As cut (Å):
Cu -3.61 -5.36 -1.82
Cu -3.62 5.41 -1.77
Cu -1.77 -5.40 -3.61
Cu -1.82 -3.59 -1.82
Cu -1.81 -1.80 -0.01
Cu -1.84 0.00 1.76
Cu -1.79 -0.00 5.42
Cu -1.79 -0.04 8.98
Cu -1.79 0.00 12.58
Cu -1.76 1.82 -0.01
Cu -1.79 1.78 3.61
Cu -1.82 1.82 7.18
Cu -1.79 1.81 10.78
Cu -1.78 3.61 -1.82
Cu -1.79 5.37 -3.60
Cu -0.03 -3.59 0.00
Cu -0.02 -1.78 1.81
Cu 0.00 -1.82 5.42
Cu 0.01 -1.79 8.97
Cu -0.01 -1.80 12.57
Cu -0.00 -0.01 0.00
Cu -0.00 0.01 3.57
Cu -0.02 0.03 7.17
Cu 0.01 -0.01 10.77
Cu -0.01 0.01 14.34
Cu 0.01 1.80 1.78
Cu 0.01 1.83 5.37
Cu -0.00 1.82 8.98
Cu 0.02 1.79 12.59
Cu 0.01 3.61 0.01
Cu 1.77 -1.81 3.56
Cu 1.83 -1.82 7.17
Cu 1.78 -1.81 10.78
Cu 1.78 0.00 1.79
Cu 1.79 0.01 5.38
Cu 1.82 0.05 8.98
Cu 1.81 0.01 12.57
Cu 1.79 1.79 -0.06
Cu 1.79 1.81 3.60
Cu 1.78 1.80 7.19
Cu 1.81 1.80 10.75
Cu 3.61 0.01 -0.00
Cu 3.60 1.79 -1.81
Cu 5.37 -0.01 -1.78

Relaxed (Å):
Cu (-1.42, -3.01, 2.70); Cu (-2.34, 2.26, -0.67); Cu (-1.95, -3.63, 0.42); Cu (0.37, -3.29, 0.91); Cu (-1.25, -1.35, 0.83); Cu (-1.79, -0.65, 3.12); Cu (-2.27, -0.37, 5.49); Cu (-2.71, 0.03, 7.90); Cu (-2.26, 0.54, 10.37); Cu (-1.82, 1.17, 1.49); Cu (-1.96, 1.62, 3.98); Cu (-2.01, 1.88, 6.43); Cu (-2.08, 2.30, 8.79); Cu (-0.85, 0.40, -0.77); Cu (-0.38, 2.27, -2.19); Cu (2.52, -2.13, 1.53); Cu (0.50, -1.59, 2.58); Cu (-0.36, -1.84, 4.81); Cu (-1.00, -1.73, 7.20); Cu (-1.69, -1.69, 9.52); Cu (1.02, -1.25, -0.26); Cu (0.25, 0.49, 3.85); Cu (-0.07, 0.35, 6.30); Cu (-0.48, 0.28, 8.75); Cu (-0.19, -0.53, 11.05); Cu (-0.05, 2.60, 2.65); Cu (-0.01, 2.61, 5.17); Cu (0.06, 2.47, 7.67); Cu (-0.05, 2.06, 10.22); Cu (-0.13, 2.62, 0.21); Cu (2.14, -2.05, 4.22); Cu (1.36, -1.77, 6.58); Cu (0.83, -1.68, 8.98); Cu (2.51, 0.01, 2.84); Cu (2.24, 0.14, 5.29); Cu (1.89, 0.32, 7.75); Cu (1.78, 0.38, 10.12); Cu (0.52, 0.48, 1.34); Cu (2.08, 2.22, 3.91); Cu (2.11, 2.32, 6.39); Cu (2.10, 2.47, 8.91); Cu (3.01, 0.03, 0.49); Cu (1.45, 1.20, -0.94); Cu (2.10, 2.18, 1.40)